One bond to hydrogen stretched or pressed: calculated positions (Å) and forces (kcal/mol/Å, ±0.2); atoms in the order of the SMILES, hydrogens last

molecule,bond,relaxed length (Å),length (Å),"force on H, away from its neighbour (kcal/mol/Å)",energy above the relaxed shape (kcal/mol)
N#CC/N=C/C=C\C(F)(F)F,C7–H16,1.080,1.187,-65.6,3.9
CSCC(=O)OP(=O)(O)O,C3–H15,1.086,0.957,149.6,8.6
O=C(CCCc1ccccc1)OO,C4–H17,1.091,0.959,147.2,8.5
N[C@](O)(CO)C(=O)O,N1–H9,1.013,1.317,-124.6,25.9

N#CC/N=C/C=C\C(F)(F)F:

atom x y z Fx Fy Fz
N1 -0.027 1.407 -4.327 0.0 0.0 0.1
C2 -0.428 1.444 -3.245 -0.2 0.1 0.1
C3 -0.959 1.476 -1.877 -0.1 -0.3 -0.5
N4 0.126 1.348 -0.919 0.5 0.1 0.2
C5 0.038 0.373 -0.103 -0.6 -0.7 -0.2
C6 1.092 0.188 0.890 2.0 -0.7 2.2
C7 1.120 -0.778 1.814 47.0 -2.7 38.9
C8 0.054 -1.819 1.969 0.4 -1.5 1.7
F9 -1.144 -1.282 2.243 0.5 0.3 -0.3
F10 0.353 -2.653 2.965 -0.3 -0.3 0.0
F11 -0.103 -2.558 0.861 0.4 0.6 0.3
H12 -1.718 0.693 -1.780 0.0 0.0 0.1
H13 -1.440 2.442 -1.728 0.0 0.2 0.1
H14 -0.796 -0.332 -0.126 0.1 0.1 0.1
H15 1.899 0.906 0.845 0.0 0.3 -0.2
H16 2.017 -0.863 2.587 -49.7 4.4 -42.6

CSCC(=O)OP(=O)(O)O:

atom x y z Fx Fy Fz
C1 1.787 1.974 0.244 0.1 0.2 0.3
S2 1.238 1.033 1.678 0.9 0.5 -1.0
C3 -0.549 1.058 1.392 59.7 56.9 -118.2
C4 -0.851 0.229 0.187 1.2 1.4 -1.4
O5 -0.954 0.669 -0.933 -0.2 -0.3 -1.1
O6 -0.954 -1.088 0.484 -0.2 0.3 0.3
P7 -0.865 -2.255 -0.655 0.0 0.4 0.3
O8 -1.205 -3.539 -0.092 0.1 0.1 0.0
O9 -1.742 -1.734 -1.829 -0.2 -0.6 0.0
O10 0.611 -2.090 -1.193 0.3 -0.2 0.2
H11 1.532 1.467 -0.683 -0.1 0.0 -0.1
H12 1.358 2.973 0.253 0.1 -0.3 0.0
H13 2.868 2.046 0.329 0.1 0.1 -0.1
H14 -0.893 2.077 1.231 1.1 0.0 -1.4
H15 -0.954 0.680 2.172 -62.8 -59.1 122.3
H16 -1.596 -0.781 -1.963 0.0 0.5 0.0
H17 1.224 -2.668 -0.729 -0.2 0.1 -0.2

O=C(CCCc1ccccc1)OO:

atom x y z Fx Fy Fz
O1 1.021 2.662 -2.002 -0.2 -0.6 0.0
C2 0.764 1.482 -2.032 0.3 0.8 -0.3
C3 -0.556 0.841 -1.729 2.1 1.3 0.5
C4 -1.216 1.485 -0.513 128.1 54.8 -14.9
C5 -0.428 1.271 0.782 3.1 1.3 0.2
C6 -0.269 -0.185 1.131 -0.5 0.3 -0.2
C7 -1.336 -0.898 1.680 0.6 -0.1 -0.1
C8 -1.216 -2.253 1.965 -0.4 -0.2 -0.1
C9 -0.023 -2.918 1.701 -0.1 -0.3 0.1
C10 1.046 -2.219 1.155 0.4 -0.1 -0.1
C11 0.923 -0.861 0.874 0.3 -0.2 0.0
O12 1.688 0.562 -2.367 0.3 -0.3 -0.2
O13 2.937 1.198 -2.690 -0.2 0.6 0.3
H14 -1.179 0.980 -2.613 -0.4 0.0 -0.5
H15 -0.411 -0.229 -1.588 -0.1 0.0 -0.1
H16 -1.328 2.554 -0.696 2.3 0.7 -0.2
H17 -2.095 1.114 -0.417 -134.7 -57.5 15.1
H18 0.556 1.736 0.690 -0.3 -0.2 0.4
H19 -0.944 1.788 1.592 -0.1 0.0 0.0
H20 -2.265 -0.384 1.892 -0.4 0.1 0.2
H21 -2.051 -2.788 2.396 0.2 0.1 -0.1
H22 0.072 -3.972 1.921 0.0 0.2 0.1
H23 1.979 -2.726 0.949 -0.3 0.1 0.0
H24 1.761 -0.324 0.448 -0.1 0.1 0.0
H25 2.692 2.136 -2.540 0.1 -0.5 -0.1

N[C@](O)(CO)C(=O)O:

atom x y z Fx Fy Fz
N1 1.057 -0.257 -1.003 30.3 74.4 -73.1
C2 0.046 0.257 -0.118 2.9 8.9 -4.4
O3 0.341 1.565 0.324 -1.6 0.4 1.2
C4 -0.055 -0.663 1.103 2.1 -1.4 0.6
O5 1.172 -0.667 1.796 -0.3 -0.1 0.1
C6 -1.309 0.272 -0.832 -0.2 1.1 0.3
O7 -2.171 1.054 -0.527 0.6 -0.7 -0.5
O8 -1.455 -0.665 -1.763 -0.7 -0.1 0.1
H9 1.498 0.707 -1.784 -40.0 -88.4 78.3
H10 1.838 -0.595 -0.455 5.8 6.1 -1.9
H11 -0.508 2.024 0.386 0.1 -0.2 0.3
H12 -0.876 -0.310 1.730 -0.1 0.0 -0.6
H13 -0.253 -1.688 0.798 -0.1 -0.3 0.1
H14 1.352 0.246 2.041 -0.1 0.0 0.0
H15 -0.571 -1.059 -1.875 1.0 0.4 -0.5